**Molecules in contact, calculated (isolated molecules, best geometry found, against the relaxed molecules far apart, ±0.1 kcal/mol)**

pair: energy gained on contact (kcal/mol) | closest contact
C#CCCN=C with acetylene (C#C): 4.0 | N···H 2.22 Å
S=CCCCl with ethylene oxide (C1CO1): 5.0 | H···O 2.38 Å
benzonitrile (N#Cc1ccccc1) with indole (c1ccc2[nH]ccc2c1): 8.1 | N···H 2.48 Å
CC#C/C=N/C with hydrogen chloride (Cl): 9.2 | N···H 1.76 Å
hydrosulfide ([SH-]) with hydrazine (NN): 15.5 | S···H 2.57 Å
acetate (CC(=O)[O-]) with hydrazine (NN): 19.2 | O···H 1.99 Å